**Effects of one substituent (calculated, gas phase, 298.15 K, from a machine-learned potential, ±2 kJ/mol)**

Bond dissociation enthalpy:

substituent: molecule | product | bond dissociation enthalpy (kJ/mol)
vinyl: C=Cc1ccc(S)cn1 | C=Cc1ccc(S)[c]n1 + [H] | 445.4
acetyl: CC(=O)c1ccc(S)cn1 | CC(=O)c1ccc(S)[c]n1 + [H] | 449.5
aminomethyl: NCc1ccc(S)cn1 | NCc1ccc(S)[c]n1 + [H] | 446.3
phenyl: Sc1ccc(-c2ccccc2)nc1 | Sc1[c]nc(-c2ccccc2)cc1 + [H] | 445.9
hydroxymethyl: OCc1ccc(S)cn1 | OCc1ccc(S)[c]n1 + [H] | 453.2
acetoxy: CC(=O)Oc1ccc(S)cn1 | CC(=O)Oc1ccc(S)[c]n1 + [H] | 452.1
dimethylamino: CN(C)c1ccc(S)cn1 | CN(C)c1ccc(S)[c]n1 + [H] | 449.2
cyano: N#Cc1ccc(S)cn1 | N#Cc1ccc(S)[c]n1 + [H] | 451.4
ethynyl: C#Cc1ccc(S)cn1 | C#Cc1ccc(S)[c]n1 + [H] | 447.8
H: 3-mercaptopyridine, Sc1cccnc1 | Sc1[c]nccc1 + [H] | 447.7
methoxy: COc1ccc(S)cn1 | COc1ccc(S)[c]n1 + [H] | 453.6
isopropyl: CC(C)c1ccc(S)cn1 | CC(C)c1ccc(S)[c]n1 + [H] | 445.7
hydroxy: Oc1ccc(S)cn1 | Oc1ccc(S)[c]n1 + [H] | 455.8
fluoro: Fc1ccc(S)cn1 | Fc1ccc(S)[c]n1 + [H] | 454.6
carboxy: O=C(O)c1ccc(S)cn1 | O=C(O)c1ccc(S)[c]n1 + [H] | 455.7
methylthio: CSc1ccc(S)cn1 | CSc1ccc(S)[c]n1 + [H] | 449.8
nitro: O=[N+]([O-])c1ccc(S)cn1 | O=[N+]([O-])c1ccc(S)[c]n1 + [H] | 454.3
amino: Nc1ccc(S)cn1 | Nc1ccc(S)[c]n1 + [H] | 452.5
cyclopropyl: Sc1ccc(C2CC2)nc1 | Sc1[c]nc(C2CC2)cc1 + [H] | 445.5
methoxycarbonyl: COC(=O)c1ccc(S)cn1 | COC(=O)c1ccc(S)[c]n1 + [H] | 448.1

substituent: molecule, product, bond dissociation enthalpy (kJ/mol)
benzyl: c1ccc(CCSCc2ccncc2)cc1, [CH2]Cc1ccccc1 + [S]Cc1ccncc1, 324.7
acetoxy: CC(=O)OCSCc1ccncc1, [CH2]OC(C)=O + [S]Cc1ccncc1, 315.5
4-chlorophenyl: Clc1ccc(CSCc2ccncc2)cc1, [CH2]c1ccc(Cl)cc1 + [S]Cc1ccncc1, 271.0
4-cyanophenyl: N#Cc1ccc(CSCc2ccncc2)cc1, [CH2]c1ccc(C#N)cc1 + [S]Cc1ccncc1, 267.9
4-pyridyl: c1cc(CSCc2ccncc2)ccn1, [CH2]c1ccncc1 + [S]Cc1ccncc1, 274.2
2-thienyl: c1csc(CSCc2ccncc2)c1, [CH2]c1cccs1 + [S]Cc1ccncc1, 261.1
H: CSCc1ccncc1, [CH3] + [S]Cc1ccncc1, 314.8

Deprotonation enthalpy:

substituent: molecule, product, deprotonation enthalpy (kJ/mol)
carbamoyl: NC(=O)CC(O)CC=O, NC(=O)CC(O)[CH-]C=O, 1442.9
methylsulfonyl: CS(=O)(=O)CC(O)CC=O, CS(=O)(=O)CC(O)[CH-]C=O, 1429.2
amino: NCC(O)CC=O, NCC(O)[CH-]C=O, 1473.3
dimethylamino: CN(C)CC(O)CC=O, CN(C)CC(O)[CH-]C=O, 1485.3
acetyl: CC(=O)CC(O)CC=O, CC(=O)CC(O)[CH-]C=O, 1454.6
nitro: O=CCC(O)C[N+](=O)[O-], O=C[CH-]C(O)C[N+](=O)[O-], 1428.8
ethyl: CCCC(O)CC=O, CCCC(O)[CH-]C=O, 1480.9
methoxycarbonyl: COC(=O)CC(O)CC=O, COC(=O)CC(O)[CH-]C=O, 1470.5
chloro: O=CCC(O)CCl, O=C[CH-]C(O)CCl, 1456.9
aminomethyl: NCCC(O)CC=O, NCCC(O)[CH-]C=O, 1481.7
carboxy: O=CCC(O)CC(=O)O, O=C[CH-]C(O)CC(=O)O, 1416.5
trifluoromethyl: O=CCC(O)CC(F)(F)F, O=C[CH-]C(O)CC(F)(F)F, 1453.0
methyl: CCC(O)CC=O, CCC(O)[CH-]C=O, 1483.7
methylthio: CSCC(O)CC=O, CSCC(O)[CH-]C=O, 1463.5
isopropyl: CC(C)CC(O)CC=O, CC(C)CC(O)[CH-]C=O, 1481.2
phenyl: O=CCC(O)Cc1ccccc1, O=C[CH-]C(O)Cc1ccccc1, 1472.1
mercapto: O=CCC(O)CS, O=C[CH-]C(O)CS, 1454.0
fluoro: O=CCC(O)CF, O=C[CH-]C(O)CF, 1464.6
H: CC(O)CC=O, CC(O)[CH-]C=O, 1486.3
bromo: O=CCC(O)CBr, O=C[CH-]C(O)CBr, 1453.6